## Proton affinities, computed (gas phase, 298.15 K, ±2 kJ/mol)

### N#CCCC([SiH3])CN

ion formed	atom	proton affinity (kJ/mol)
N#CCCC([SiH3])C[NH3+]	N	931.0
[NH+]#CCCC([SiH3])CN	N	816.6

### N#CC1CC(=O)N(O)C1

ion formed	atom	proton affinity (kJ/mol)
N#CC1CC(=[OH+])N(O)C1	O	841.5
[NH+]#CC1CC(=O)N(O)C1	N	767.1

### O=C(O)C1CC(C2CC2)CCC1=O

ion formed	atom	proton affinity (kJ/mol)
O=C(O)C1CC(C2CC2)CCC1=[OH+]	O	861.5